**Reaction thermochemistry, calculated (isolated molecules, 298.15 K, machine-learned potential, ±0.03 eV)**

reaction	ΔH (eV)
O=C(Nc1cc(C(F)F)co1)NC1CSCC2CCCC21 + O = NC1CSCC2CCCC12 + O=C(O)Nc1cc(C(F)F)co1	0.234
O=C(Nc1cc(C(F)F)co1)NC1CSCC2CCCC21 + ClCl = O=C(Nc1cc(C(F)F)co1)NC1CSCC2CCC(Cl)C21 + Cl	-1.330
O=C(Nc1cc(C(F)F)co1)NC1CSCC2CCCC21 + ClCl = O=C(Nc1occ(C(F)F)c1Cl)NC1CSCC2CCCC21 + Cl	-1.086
O=C(Nc1cc(C(F)F)co1)NC1CSCC2CCCC21 + O = Nc1cc(C(F)F)co1 + O=C(O)NC1CSCC2CCCC21	0.059
COCOC(=O)COC + ClCl = COCC(=O)OCOCCl + Cl	-1.364
COCOC(=O)COC + O = COCC(=O)O + COCO	0.027
COCOC(=O)COC + ClCl = COCOC(=O)COCCl + Cl	-1.424
COCOC(=O)COC + C = COC + COCOC(C)=O	0.081
FCCc1cccc(C2CC2)c1 + ClCl = FCCc1cc(C2CC2)ccc1Cl + Cl	-1.291
FCCc1cccc(C2CC2)c1 + [H][H] = CCCc1cccc(CCF)c1	-1.548
FCCc1cccc(C2CC2)c1 + ClCl = FC(Cl)Cc1cccc(C2CC2)c1 + Cl	-1.359
FCCc1cccc(C2CC2)c1 + O[N+](=O)[O-] = O=[N+]([O-])c1ccc(C2CC2)cc1CCF + O	-1.239